Relaxed molecules, calculated positions (Å). Atoms in no particular order

Positions:
H1 0.605 -2.564 -1.159
H2 -2.381 1.190 2.937
H3 1.176 2.079 1.921
H4 0.817 1.812 -0.587
H5 0.888 -2.292 -2.888
S6 1.908 0.342 -2.746
C7 1.261 1.051 0.052
H8 2.346 1.117 -0.021
H9 -1.555 -2.646 -2.395
H10 -1.532 -1.247 -1.314
H11 -1.198 -0.120 3.146
C12 0.428 -1.883 -1.993
C13 1.081 -0.570 -1.676
C14 -0.736 1.234 1.574
O15 0.840 -0.239 -0.409
C16 -1.076 -1.689 -2.198
H17 1.149 0.335 2.077
C18 -1.325 0.941 2.927
O19 -1.421 1.520 0.619
C20 0.777 1.164 1.473
H21 -0.797 1.495 3.704
H22 -1.259 -1.031 -3.045

Bonds of each atom but hydrogen, with their lengths:
S6: C13 1.631
C7: H4 1.088, H8 1.089, O15 1.433, C20 1.505
C12: H1 1.091, H5 1.086, C13 1.500, C16 1.530
C13: S6 1.631, C12 1.500, O15 1.332
C14: C18 1.504, O19 1.210, C20 1.518
O15: C7 1.433, C13 1.332
C16: H9 1.088, H10 1.088, C12 1.530, H22 1.088
C18: H2 1.085, H11 1.091, C14 1.504, H21 1.091
O19: C14 1.210
C20: H3 1.094, C7 1.505, C14 1.518, H17 1.091

Double bonds: S6=C13, C14=O19

SMILES: CCC(=S)OCCC(C)=O

Atoms in the order of the SMILES: C16, C12, C13, S6, O15, C7, C20, C14, C18, O19

---

Positions:
H1 -2.779 -0.723 -1.980
F2 -0.927 -0.696 1.087
H3 0.012 1.578 0.189
H4 1.323 0.860 -0.750
H5 2.114 1.673 1.473
C6 1.569 0.736 1.377
O7 -0.307 -0.443 -2.368
C8 -0.877 -0.554 -1.301
H9 0.592 -1.409 -0.019
C10 -0.075 -0.548 -0.011
H11 -2.617 -0.812 -0.249
C12 0.707 0.737 0.139
N13 -2.213 -0.674 -1.154
F14 2.503 -0.289 1.290
H15 0.978 0.564 2.276

Bonds of each atom but hydrogen, with their lengths:
F2: C10 1.398
C6: H5 1.088, C12 1.509, F14 1.389, H15 1.090
O7: C8 1.215
C8: O7 1.215, C10 1.519, N13 1.349
C10: F2 1.398, C8 1.519, H9 1.089, C12 1.512
C12: H3 1.092, H4 1.089, C6 1.509, C10 1.512
N13: H1 1.003, C8 1.349, H11 1.001
F14: C6 1.389

Double bond: O7=C8

C10 [C@H]: H9, F2, C12 anticlockwise seen from C8

SMILES: NC(=O)[C@H](F)CCF

Atoms in the order of the SMILES: N13, C8, O7, C10, F2, C12, C6, F14